**Computed bond strengths (isolated molecules, 298.15 K, ±2 kJ/mol)**

C=Cc1ccc(C(C)C)c(S)c1

bond	radicals formed	bond dissociation enthalpy (kJ/mol)
C-C	[CH]=C (vinyl radical) + CC(C)c1cc[c]cc1S	484.0
C-C	C=Cc1cc[c]c(S)c1 + C[CH]C (isopropyl radical)	420.4
C-C	C=Cc1ccc([CH]C)c(S)c1 + [CH3] (methyl radical)	310.7
C-S	C=Cc1c[c]c(C(C)C)cc1 + [SH] (sulfanyl radical)	363.1
C-H	[CH]=Cc1ccc(C(C)C)c(S)c1 + [H] (hydrogen atom)	464.5
C-H	C=[C]c1ccc(C(C)C)c(S)c1 + [H] (hydrogen atom)	429.3
C-H	C=Cc1[c]cc(C(C)C)c(S)c1 + [H] (hydrogen atom)	472.9
C-H	C=Cc1c[c]c(C(C)C)c(S)c1 + [H] (hydrogen atom)	465.9
C-H	C=Cc1ccc([C](C)C)c(S)c1 + [H] (hydrogen atom)	374.3
C-H	[CH2]C(C)c1ccc(C=C)cc1S + [H] (hydrogen atom)	420.8
S-H	C=Cc1ccc(C(C)C)c([S])c1 + [H] (hydrogen atom)	333.3
C-H	C=Cc1[c]c(S)c(C(C)C)cc1 + [H] (hydrogen atom)	470.6

C=Cc1ccc(C(F)(F)F)cc1C

bond	radicals formed	bond dissociation enthalpy (kJ/mol)
C-C	[CH]=C (vinyl radical) + Cc1[c]ccc(C(F)(F)F)c1	482.6
C-C	C=Cc1cc[c]cc1C + F[C](F)F	464.3
C-F	C=Cc1ccc([C](F)F)cc1C + [F] (fluorine atom)	493.1
C-C	C=Cc1[c]cc(C(F)(F)F)cc1 + [CH3] (methyl radical)	430.0
C-H	[CH]=Cc1ccc(C(F)(F)F)cc1C + [H] (hydrogen atom)	464.8
C-H	C=[C]c1ccc(C(F)(F)F)cc1C + [H] (hydrogen atom)	423.6
C-H	C=Cc1[c]cc(C(F)(F)F)cc1C + [H] (hydrogen atom)	470.9
C-H	C=Cc1c[c]c(C(F)(F)F)cc1C + [H] (hydrogen atom)	478.2
C-H	C=Cc1ccc(C(F)(F)F)[c]c1C + [H] (hydrogen atom)	476.2
C-H	[CH2]c1cc(C(F)(F)F)ccc1C=C + [H] (hydrogen atom)	376.3